Calculated isomers (isolated molecules, 298.15 K)

C14H11N3O6S (±1 kcal/mol)

isomer	ΔH relative to the lowest isomer listed (kcal/mol)
C#Cc1nnc2c(S(C)(=O)=O)c(C(=O)O)ccc2c1OC/C=N/O	71.2
Cc1cc(C=O)c2cnoc2c1NC(=O)c1ncoc1S(C)(=O)=O	0.0

C7H11NO3 (±0.2 kcal/mol)

isomer	ΔH relative to the lowest isomer listed (kcal/mol)
CCCC(=O)/N=C/C(=O)OC	1.1
CCCC(=O)/N=C\C(=O)OC	0.0